Isomers of C13H27N3OS, calculated (isolated molecules, 298.15 K, machine-learned potential, ±0.3 kcal/mol):

isomer	ΔH relative to the lowest isomer listed (kcal/mol)
CN(C)[C@@H]1CCC[C@](O)(CN)N1C[C@@H]1CCSC1	0.0
CN(C)[C@@H]1CCC[C@@](O)(CN)N1C[C@H]1CCSC1	1.1
CN(C)[C@@H]1CCC[C@@](O)(CN)N1C[C@@H]1CCSC1	1.6
CN(C)[C@@H]1CCC[C@](O)(CN)N1C[C@H]1CCSC1	1.9